**Reaction enthalpies from bond strengths, computed (gas phase, 298.15 K, bond dissociation enthalpies in kcal/mol, ±0.6 kcal/mol)**

CC(=O)OC(CCCO)[N+](=O)[O-] + ammonia (N) -> CC(=O)OC(N)CCCO + O=[NH+][O-]; broken C-N in CC(=O)OC(CCCO)[N+](=O)[O-] 60.5, N-H in ammonia (N) 107.2; formed C-N in CC(=O)OC(N)CCCO 91.9, N-H in O=[NH+][O-] 70.4; ΔH 167.7 - 162.3 = 5.4 kcal/mol